## Deprotonation enthalpies of CC(=O)Oc1cc2ccc(C=O)cc2o1 (computed, isolated molecules, 298.15 K, from a machine-learned potential, ±0.6 kcal/mol)

{"ion_formed": "[CH2-]C(=O)Oc1cc2ccc(C=O)cc2o1", "atom": "C", "deprotonation_enthalpy_kcal_per_mol": 346.5}